Geometry and vibrations of CSCC(C)(C)c1cnn[nH]1, C7H13N3S (computed, gas phase, Å, at the energy minimum)

Frequencies (harmonic, cm-1): 42, 90, 111, 146, 158, 198, 223, 245, 253, 294, 323, 339, 350, 439, 505, 572, 608, 716, 726, 729, 777, 833, 847, 898, 956, 963, 984, 992, 1008, 1036, 1052, 1088, 1128, 1149, 1179, 1224, 1239, 1273, 1296, 1349, 1363, 1378, 1406, 1422, 1441, 1457, 1477, 1490, 1495, 1498, 1508, 1521, 1608, 3033, 3036, 3043, 3049, 3101, 3110, 3115, 3119, 3122, 3141, 3149, 3279, 3642
Zero-point energy: 528.4 kJ/mol
Entropy at 298.15 K (vibrations below 60 cm^-1 counted as 60): 445.2 J/(mol K)
Rotational constants (GHz): 1.193, 0.904, 0.650

24
CSCC(C)(C)c1cnn[nH]1
C 1.0917 2.3832 1.1835
S -0.2628 1.4206 1.8873
C -1.1147 0.9137 0.3717
C -0.7737 -0.4873 -0.1771
C -1.5203 -0.6538 -1.5005
C -1.2443 -1.5563 0.8102
C 0.6989 -0.6194 -0.4266
C 1.4686 -0.5806 -1.5659
N 2.7802 -0.7210 -1.2271
N 2.8683 -0.8481 0.0653
N 1.6180 -0.8009 0.5496
H 1.7258 1.7769 0.5412
H 0.6966 3.2310 0.6286
H 1.6816 2.7516 2.0194
H -0.9126 1.6719 -0.3859
H -2.1829 0.9424 0.5916
H -1.3380 -1.6400 -1.9259
H -1.2092 0.0981 -2.2255
H -2.5923 -0.5433 -1.3374
H -0.9889 -2.5518 0.4493
H -2.3269 -1.4981 0.9276
H -0.7948 -1.4186 1.7937
H 1.1663 -0.4713 -2.5910
H 1.4653 -0.7988 1.5439